# Isomers (computed, isolated molecules, 298.15 K)

## C7H12N2O2 (±0.9 kJ/mol)

isomer	ΔH relative to the lowest isomer listed (kJ/mol)
NC(=O)[C@H]1CCC(=O)[C@H](N)C1	0.0
NC(=O)[C@H]1CCC(=O)[C@@H](N)C1	0.5

## C21H26N2 (±1.4 kJ/mol)

isomer	ΔH relative to the lowest isomer listed (kJ/mol)
N[C@H]1CC[C@H]2CCCC[C@@H]2[C@H]1/C=N\c1cccc2ccccc12	0.0
N[C@H]1CC[C@H]2CCCC[C@H]2[C@H]1/C=N\c1cccc2ccccc12	40.5
N[C@H]1CC[C@H]2CCCC[C@H]2[C@H]1/C=N/c1cccc2ccccc12	2.4
N[C@H]1CC[C@H]2CCCC[C@H]2[C@@H]1/C=N/c1cccc2ccccc12	18.8

## C8H9N5O5S (±1.2 kJ/mol)

isomer	ΔH relative to the lowest isomer listed (kJ/mol)
O=C(O)[C@]1(C(=O)Nc2nnno2)CC[C@H](/C=N/O)S1	22.7
O=C(O)[C@]1(C(=O)Nc2nnno2)CC[C@@H](/C=N/O)S1	0.0
O=C(O)[C@]1(C(=O)Nc2nnno2)CC[C@H](/C=N\O)S1	26.7
O=C(O)[C@]1(C(=O)Nc2nnno2)CC[C@@H](/C=N\O)S1	27.6

## C15H30N4O3SSi (±1.4 kJ/mol)

isomer	ΔH relative to the lowest isomer listed (kJ/mol)
C#C[C@H]1OC[C@]([Si](C)(C)C)(S(N)(=O)=O)[C@@H]2[C@@H](NC)CNCN[C@@]12C	11.3
C#C[C@H]1OC[C@@]([Si](C)(C)C)(S(N)(=O)=O)[C@H]2[C@H](NC)CNCN[C@@]12C	17.2
C#C[C@H]1OC[C@]([Si](C)(C)C)(S(N)(=O)=O)[C@H]2[C@@H](NC)CNCN[C@@]12C	49.0
C#C[C@H]1OC[C@]([Si](C)(C)C)(S(N)(=O)=O)[C@@H]2[C@@H](NC)CNCN[C@]12C	0.0

## C13H24N5PS2 (±1.3 kJ/mol)

isomer	ΔH relative to the lowest isomer listed (kJ/mol)
CN(c1nnn[nH]1)[C@H]1CSCC[C@H]2CS[C@@H](P(C)C)C[C@H]21	11.4
CN(c1nnn[nH]1)[C@H]1CSCC[C@H]2CS[C@@H](P(C)C)C[C@@H]21	0.0
CN(c1nnn[nH]1)[C@H]1CSCC[C@H]2CS[C@H](P(C)C)C[C@H]21	12.9
CN(c1nnn[nH]1)[C@H]1CSCC[C@H]2CS[C@H](P(C)C)C[C@@H]21	2.6

## C9H18ClNS2 (±2 kJ/mol)

isomer	ΔH relative to the lowest isomer listed (kJ/mol)
CC[C@H](C)[C@H](Cl)[C@@H]1SCSC[C@@H]1N	0.0
C[C@H]1C[C@](SCCl)(N(C)C)CCS1	60.7

## C15H15F3 (±1.2 kJ/mol)

isomer	ΔH relative to the lowest isomer listed (kJ/mol)
FC(F)(F)c1ccc(/C=C/[C@H]2C[C@H]2C2CC2)cc1	0.0
FC(F)(F)c1ccc(/C=C\[C@H]2C[C@@H]2C2CC2)cc1	3.2
FC(F)(F)c1ccc(/C=C\[C@H]2C[C@H]2C2CC2)cc1	7.7
FC(F)(F)c1ccc(/C=C/[C@H]2C[C@@H]2C2CC2)cc1	2.3

## C13H15NO2 (±1.1 kJ/mol)

isomer	ΔH relative to the lowest isomer listed (kJ/mol)
C=C(C)[C@H]1COC(=O)[C@H]1c1ccc(N)cc1	1.6
C=C(C)[C@H]1COC(=O)[C@@H]1c1ccc(N)cc1	0.0